## Effects of one substituent, calculated (isolated molecules, 298.15 K, machine-learned potential, ±0.6 kcal/mol)

### Bond dissociation enthalpy

| substituent | molecule | product | bond dissociation enthalpy (kcal/mol) |
| --- | --- | --- | --- |
| mercapto | CSCNS(=O)(=O)c1cccc(S)c1 | CSCNS(=O)(=O)c1[c]c(S)ccc1 + [H] | 114.3 |
| cyclopropyl | CSCNS(=O)(=O)c1cccc(C2CC2)c1 | CSCNS(=O)(=O)c1[c]c(C2CC2)ccc1 + [H] | 113.6 |
| vinyl | C=Cc1cccc(S(=O)(=O)NCSC)c1 | C=Cc1[c]c(S(=O)(=O)NCSC)ccc1 + [H] | 113.6 |
| carbamoyl | CSCNS(=O)(=O)c1cccc(C(N)=O)c1 | CSCNS(=O)(=O)c1[c]c(C(N)=O)ccc1 + [H] | 112.5 |
| acetoxy | CSCNS(=O)(=O)c1cccc(OC(C)=O)c1 | CSCNS(=O)(=O)c1[c]c(OC(C)=O)ccc1 + [H] | 114.6 |
| bromo | CSCNS(=O)(=O)c1cccc(Br)c1 | CSCNS(=O)(=O)c1[c]c(Br)ccc1 + [H] | 115.4 |
| isopropyl | CSCNS(=O)(=O)c1cccc(C(C)C)c1 | CSCNS(=O)(=O)c1[c]c(C(C)C)ccc1 + [H] | 113.4 |
| hydroxymethyl | CSCNS(=O)(=O)c1cccc(CO)c1 | CSCNS(=O)(=O)c1[c]c(CO)ccc1 + [H] | 114.1 |

| substituent | molecule | product | bond dissociation enthalpy (kcal/mol) |
| --- | --- | --- | --- |
| 2-oxopropyl | CC(=O)CCC(=O)OC(C)CCC(C)=O | C[CH]OC(=O)CCC(C)=O + [CH2]CC(C)=O | 90.7 |
| benzyl | CC(=O)CCC(=O)OC(C)CCc1ccccc1 | C[CH]OC(=O)CCC(C)=O + [CH2]Cc1ccccc1 | 90.9 |
| fluoro | CC(=O)CCC(=O)OC(C)CF | C[CH]OC(=O)CCC(C)=O + [CH2]F | 90.1 |
| tert-butyl | CC(=O)CCC(=O)OC(C)CC(C)(C)C | C[CH]OC(=O)CCC(C)=O + [CH2]C(C)(C)C | 88.6 |
| H | CC(=O)CCC(=O)OC(C)C | C[CH]OC(=O)CCC(C)=O + [CH3] | 89.9 |
| hydroxymethyl | CC(=O)CCC(=O)OC(C)CCO | C[CH]OC(=O)CCC(C)=O + [CH2]CO | 92.4 |
| 2-thienyl | CC(=O)CCC(=O)OC(C)Cc1cccs1 | C[CH]OC(=O)CCC(C)=O + [CH2]c1cccs1 | 75.8 |

### Proton affinity

| substituent | molecule | product | proton affinity (kcal/mol) |
| --- | --- | --- | --- |
| H | NCCCC(=O)O | [NH3+]CCCC(=O)O | 229.1 |
| trifluoromethoxy | NC(CCC(=O)O)OC(F)(F)F | [NH3+]C(CCC(=O)O)OC(F)(F)F | 216.8 |
| 4-(trifluoromethyl)phenyl | NC(CCC(=O)O)c1ccc(C(F)(F)F)cc1 | [NH3+]C(CCC(=O)O)c1ccc(C(F)(F)F)cc1 | 226.2 |
| 4-cyanophenyl | N#Cc1ccc(C(N)CCC(=O)O)cc1 | N#Cc1ccc(C([NH3+])CCC(=O)O)cc1 | 225.0 |
| methyl | CC(N)CCC(=O)O | CC([NH3+])CCC(=O)O | 231.4 |
| methylthio | CSC(N)CCC(=O)O | CSC([NH3+])CCC(=O)O | 226.3 |
| ethyl | CCC(N)CCC(=O)O | CCC([NH3+])CCC(=O)O | 232.0 |
| dimethylamino | CN(C)C(N)CCC(=O)O | CN(C)C([NH3+])CCC(=O)O | 229.2 |